**Electron affinities of radicals, calculated (gas phase, 298.15 K, from a machine-learned potential, ±0.6 kcal/mol)**

radical	anion	electron affinity (kcal/mol)
CP(C)C1(S(=O)(=O)[N]CCCc2nnon2)CCNCN1	CP(C)C1(S(=O)(=O)[N-]CCCc2nnon2)CCNCN1	81.6
[C]#CCOCOCC=C	[C-]#CCOCOCC=C	74.5
CSc1nc(C(F)(F)F)c(P(C)C)cc1[N]C(C)=O	CSc1nc(C(F)(F)F)c(P(C)C)cc1[N-]C(C)=O	77.5
[CH2]C(=O)Nc1cc(P(C)C)c(C(F)(F)F)nc1SC	[CH2-]C(=O)Nc1cc(P(C)C)c(C(F)(F)F)nc1SC	56.7
CC(CCCc1ccccc1)OP([O])(=O)O	CC(CCCc1ccccc1)OP(=O)([O-])O	103.9
O=C([CH]C1CSCN1)c1ccccc1Cl	O=C([CH-]C1CSCN1)c1ccccc1Cl	59.5
[O]B(O)c1cc[nH]c1	[O-]B(O)c1cc[nH]c1	68.6
OB(O)C1=C[N]C=C1	OB(O)c1cc[n-]c1	51.6